Effects of one substituent (calculated, isolated molecules, 298.15 K, ±0.5 kcal/mol)

**Bond dissociation enthalpy**

substituent: molecule | product | bond dissociation enthalpy (kcal/mol)
- isopropyl: CC(C)C(C)CF | C[C](CF)C(C)C + [H] | 96.8
- azido: CC(CF)N=[N+]=[N-] | C[C](CF)N=[N+]=[N-] + [H] | 89.6
- phenyl: CC(CF)c1ccccc1 | C[C](CF)c1ccccc1 + [H] | 88.8
- chloro: CC(Cl)CF | C[C](Cl)CF + [H] | 96.9
- aminomethyl: CC(CN)CF | C[C](CN)CF + [H] | 97.5
- dimethylamino: CC(CF)N(C)C | C[C](CF)N(C)C + [H] | 89.1
- ethynyl: C#CC(C)CF | C#C[C](C)CF + [H] | 88.1
- methoxycarbonyl: COC(=O)C(C)CF | COC(=O)[C](C)CF + [H] | 92.2

- benzyl: NCCCCCCCc1ccccc1 | [CH2]CCN + [CH2]CCCc1ccccc1 | 88.8
- methoxycarbonyl: COC(=O)CCCCCCN | [CH2]CCC(=O)OC + [CH2]CCN | 88.7
- methyl: CCCCCCCN | [CH2]CCC + [CH2]CCN | 88.6
- acetamido: CC(=O)NCCCCCCN | [CH2]CCNC(C)=O + [CH2]CCN | 91.1
- bromo: NCCCCCCBr | [CH2]CCN + [CH2]CCBr | 89.2
- amino: NCCCCCCN | [CH2]CCN + [CH2]CCN | 88.6
- hydroxymethyl: NCCCCCCCO | [CH2]CCN + [CH2]CCCO | 88.6
- cyano: N#CCCCCCCN | [CH2]CCC#N + [CH2]CCN | 89.1

**Oxidation of the sulfur atom with hydrogen peroxide with OO**

substituent: molecule | product | reaction enthalpy (kcal/mol)
- H: CSC(=O)CCCO | CS(=O)C(=O)CCCO + O | -44.9
- silyl: O=C(CCCO)SC[SiH3] | O=C(CCCO)S(=O)C[SiH3] + O | -42.9
- vinyl: C=CCSC(=O)CCCO | C=CCS(=O)C(=O)CCCO + O | -43.4
- dimethylphosphino: CP(C)CSC(=O)CCCO | CP(C)CS(=O)C(=O)CCCO + O | -45.7
- 2-furyl: O=C(CCCO)SCc1ccco1 | O=C(CCCO)S(=O)Cc1ccco1 + O | -42.2
- oxiranyl: O=C(CCCO)SCC1CO1 | O=C(CCCO)S(=O)CC1CO1 + O | -41.9